Effects of one substituent (calculated, isolated molecules, 298.15 K, ±0.02 eV)

Bond dissociation enthalpy:

substituent: molecule | product | bond dissociation enthalpy (eV)
aminomethyl: NCCO[SiH2]O | NCCO[SiH]O + [H] | 4.105
methoxymethyl: COCCO[SiH2]O | COCCO[SiH]O + [H] | 4.113
carbamoyl: NC(=O)CO[SiH2]O | NC(=O)CO[SiH]O + [H] | 4.213
H: CO[SiH2]O | CO[SiH]O + [H] | 4.152
mercapto: O[SiH2]OCS | O[SiH]OCS + [H] | 4.126
4-(trifluoromethyl)phenyl: O[SiH2]OCc1ccc(C(F)(F)F)cc1 | O[SiH]OCc1ccc(C(F)(F)F)cc1 + [H] | 4.171

mercapto: FC(F)(F)c1ccc(S)[nH]1 | FC(F)(F)C1=CC=C(S)[N]1 + [H] | 3.840
acetoxy: CC(=O)Oc1ccc(C(F)(F)F)[nH]1 | CC(=O)OC1=CC=C(C(F)(F)F)[N]1 + [H] | 3.931
benzyl: FC(F)(F)c1ccc(Cc2ccccc2)[nH]1 | FC(F)(F)C1=CC=C(Cc2ccccc2)[N]1 + [H] | 4.093
trifluoromethyl: FC(F)(F)c1ccc(C(F)(F)F)[nH]1 | FC(F)(F)C1=CC=C(C(F)(F)F)[N]1 + [H] | 4.299
carboxy: O=C(O)c1ccc(C(F)(F)F)[nH]1 | O=C(O)C1=CC=C(C(F)(F)F)[N]1 + [H] | 4.437
formyl: O=Cc1ccc(C(F)(F)F)[nH]1 | O=CC1=CC=C(C(F)(F)F)[N]1 + [H] | 4.340
bromo: FC(F)(F)c1ccc(Br)[nH]1 | FC(F)(F)C1=CC=C(Br)[N]1 + [H] | 4.000
acetamido: CC(=O)Nc1ccc(C(F)(F)F)[nH]1 | CC(=O)NC1=CC=C(C(F)(F)F)[N]1 + [H] | 3.780

Deprotonation enthalpy:

substituent: molecule | product | deprotonation enthalpy (eV)
methylsulfonyl: CS(=O)(=O)CC(N)=S | CS(=O)(=O)[CH-]C(N)=S | 14.452
cyano: N#CCC(N)=S | N#C[CH-]C(N)=S | 14.358
nitro: NC(=S)C[N+](=O)[O-] | NC(=S)[CH-][N+](=O)[O-] | 13.983
acetyl: CC(=O)CC(N)=S | CC(=O)[CH-]C(N)=S | 14.345
methylsulfinyl: CS(=O)CC(N)=S | CS(=O)[CH-]C(N)=S | 14.849
formyl: NC(=S)CC=O | NC(=S)[CH-]C=O | 14.198
methoxycarbonyl: COC(=O)CC(N)=S | COC(=O)[CH-]C(N)=S | 14.624
carbamoyl: NC(=O)CC(N)=S | NC(=O)[CH-]C(N)=S | 14.641